Tautomeric equilibria, calculated (gas phase, 298.15 K, machine-learned potential, ±1.5 kJ/mol)

tautomer A	tautomer B	ΔH (A to B) (kJ/mol)	ΔG (A to B) (kJ/mol)	B at equilibrium (%)
CC(=O)C1COC1=O	C=C(O)C1=C(O)OC1	158	159	<1
CC(=O)C1COC1=O	CC(O)=C1COC1=O	28	30	<1
CC(=O)C1COC1=O	CC(=O)C1=C(O)OC1	92	91	<1
CC(=O)C1COC1=O	C=C(O)C1COC1=O	52	56	<1
c1cnc2c(n1)CCN2	C1=CNC2=NCCC2=N1	47	44	<1